Distorted molecules, calculated positions (Å) and forces (meV/Å, ±9). Atoms in the order of the SMILES, hydrogens last

# C=C/C=C(\CN)C(=O)CO

Energy above the relaxed shape: 1771 meV

| atom | x (Å) | y (Å) | z (Å) | Fx (meV/Å) | Fy (meV/Å) | Fz (meV/Å) |
| --- | --- | --- | --- | --- | --- | --- |
| C1 | -1.634 | -0.444 | -2.968 | 910 | 408 | 1629 |
| C2 | -0.613 | -0.057 | -2.173 | -1140 | -529 | -1941 |
| C3 | -0.688 | -0.022 | -0.784 | -225 | -498 | 2358 |
| C4 | 0.337 | 0.326 | 0.054 | -1754 | -376 | 674 |
| C5 | 1.692 | 0.793 | -0.375 | 96 | -2897 | 1408 |
| N6 | 2.803 | -0.175 | -0.112 | -1135 | -170 | -1048 |
| C7 | 0.011 | 0.223 | 1.508 | 6706 | 1612 | 2225 |
| O8 | 1.041 | 0.489 | 2.358 | -4786 | -1172 | -3667 |
| C9 | -1.294 | -0.162 | 2.091 | 5178 | -6303 | 2376 |
| O10 | -1.118 | -0.245 | 3.495 | -5569 | -1696 | -1523 |
| H11 | -1.506 | -0.453 | -4.004 | -90 | -138 | -1366 |
| H12 | -2.540 | -0.733 | -2.503 | -892 | -238 | 20 |
| H13 | 0.290 | 0.173 | -2.654 | 1197 | 493 | -427 |
| H14 | -1.634 | -0.420 | -0.334 | 865 | 570 | -459 |
| H15 | 1.702 | 1.102 | -1.347 | -68 | 338 | -2804 |
| H16 | 1.929 | 1.633 | 0.144 | 642 | 2352 | 1802 |
| H17 | 2.751 | -0.329 | 0.877 | 219 | -264 | 548 |
| H18 | 2.557 | -1.076 | -0.561 | 273 | 735 | 423 |
| H19 | -1.956 | 0.448 | 1.756 | -4797 | 3853 | -1571 |
| H20 | -1.489 | -1.259 | 1.706 | 20 | 2035 | 580 |
| H21 | -0.329 | 0.099 | 3.725 | 4350 | 1886 | 765 |

# C=C[C@H](CCO)OC/C=C\CC(C)=O

Energy above the relaxed shape: 385 meV

| atom | x (Å) | y (Å) | z (Å) | Fx (meV/Å) | Fy (meV/Å) | Fz (meV/Å) |
| --- | --- | --- | --- | --- | --- | --- |
| C1 | -1.208 | 0.769 | -3.431 | 225 | -349 | -426 |
| C2 | -1.299 | 1.001 | -2.130 | -1051 | 2008 | 1037 |
| C3 | -0.869 | 0.075 | -1.007 | -219 | 1183 | -916 |
| C4 | -2.028 | -0.343 | -0.171 | -1412 | -612 | -58 |
| C5 | -3.051 | -1.185 | -0.960 | -293 | 478 | 1694 |
| O6 | -2.380 | -2.329 | -1.376 | 45 | -1437 | -1053 |
| O7 | -0.009 | 0.774 | -0.145 | 1220 | 407 | 72 |
| C8 | 1.294 | 0.984 | -0.726 | 120 | -651 | 11 |
| C9 | 2.159 | 1.675 | 0.267 | 483 | 1549 | 447 |
| C10 | 2.823 | 1.128 | 1.287 | -513 | -1786 | -273 |
| C11 | 2.754 | -0.351 | 1.649 | 379 | 142 | -40 |
| C12 | 2.081 | -0.454 | 3.011 | -872 | -327 | -1169 |
| C13 | 0.563 | -0.627 | 2.962 | 795 | -1206 | 1731 |
| O14 | 2.732 | -0.418 | 4.016 | 228 | 102 | 867 |
| H15 | -0.807 | -0.171 | -3.771 | 154 | -262 | -76 |
| H16 | -1.493 | 1.453 | -4.220 | -137 | 134 | 320 |
| H17 | -1.753 | 2.006 | -1.768 | 840 | -1734 | -554 |
| H18 | -0.346 | -0.757 | -1.442 | 148 | -689 | -143 |
| H19 | -2.550 | 0.521 | 0.258 | 237 | 0 | -200 |
| H20 | -1.681 | -0.945 | 0.665 | 121 | -88 | 52 |
| H21 | -3.850 | -1.480 | -0.240 | 206 | 403 | -541 |
| H22 | -3.476 | -0.626 | -1.791 | -58 | 92 | -91 |
| H23 | -2.991 | -2.916 | -1.860 | 531 | 578 | 445 |
| H24 | 1.243 | 1.573 | -1.661 | -173 | -300 | 411 |
| H25 | 1.758 | -0.004 | -0.962 | -464 | 481 | -47 |
| H26 | 2.278 | 2.767 | 0.178 | -227 | -534 | -155 |
| H27 | 3.421 | 1.673 | 1.982 | 243 | 706 | 111 |
| H28 | 2.172 | -0.921 | 0.912 | 329 | 154 | 171 |
| H29 | 3.776 | -0.764 | 1.788 | -615 | 219 | -294 |
| H30 | 0.172 | -0.531 | 3.992 | 104 | -53 | -597 |
| H31 | 0.117 | 0.068 | 2.311 | -509 | 889 | -882 |
| H32 | 0.342 | -1.648 | 2.590 | 132 | 506 | 143 |

# C=C(Br)CO/C=C/[Si](C)(C)C

Energy above the relaxed shape: 6662 meV

| atom | x (Å) | y (Å) | z (Å) | Fx (meV/Å) | Fy (meV/Å) | Fz (meV/Å) |
| --- | --- | --- | --- | --- | --- | --- |
| C1 | 1.557 | -1.578 | 4.339 | 2288 | -6568 | -162 |
| C2 | 1.687 | -2.241 | 3.088 | -157 | 3865 | 4411 |
| Br3 | 2.806 | -3.641 | 2.918 | 976 | -1417 | -377 |
| C4 | 1.250 | -1.553 | 1.883 | 1123 | -4155 | -4186 |
| O5 | 0.543 | -0.453 | 2.176 | -3306 | 1631 | -3160 |
| C6 | -0.190 | 0.120 | 0.929 | 2654 | 678 | 507 |
| C7 | 0.205 | -0.140 | -0.400 | -1705 | 855 | 5163 |
| Si8 | -0.517 | 0.954 | -1.621 | -3807 | -4343 | -1700 |
| C9 | -1.562 | 2.168 | -0.962 | -5267 | 5012 | 3129 |
| C10 | -1.941 | -0.297 | -2.574 | 3645 | 3457 | -3371 |
| C11 | 0.684 | 1.696 | -2.645 | -4255 | -5844 | -9801 |
| H12 | 1.678 | -2.171 | 5.355 | 1161 | 554 | -2295 |
| H13 | 0.773 | -1.073 | 4.651 | -3531 | 3776 | -167 |
| H14 | 2.135 | -1.399 | 1.125 | -1235 | 129 | 1479 |
| H15 | 0.716 | -2.582 | 1.224 | 510 | 2980 | 1531 |
| H16 | -0.774 | 1.033 | 1.295 | 934 | -1654 | -544 |
| H17 | 0.682 | -1.065 | -0.489 | 1106 | -1024 | -681 |
| H18 | -2.224 | 2.881 | -1.672 | 2059 | -1629 | 881 |
| H19 | -2.501 | 1.911 | -0.265 | 2115 | -393 | -1332 |
| H20 | -1.053 | 2.901 | -0.261 | -201 | -511 | -887 |
| H21 | -1.269 | -1.058 | -3.089 | -1507 | 319 | 782 |
| H22 | -2.328 | 0.409 | -3.466 | 866 | -1444 | 1613 |
| H23 | -2.832 | -0.558 | -2.093 | -759 | -933 | 1164 |
| H24 | 1.385 | 2.071 | -2.173 | 6569 | 4593 | 4092 |
| H25 | 0.186 | 2.213 | -3.618 | 1578 | -735 | 2557 |
| H26 | 1.315 | 0.662 | -3.182 | -1856 | 2797 | 1352 |